## Conformers (computed, isolated molecules, atoms numbered as in the SMILES, hydrogens last, ±0.4 kJ/mol)

### C=C[C@H](N/C=C/C=O)c1ccc(OC)cc1

{"conformer": "1", "shape": "C1-C2-C3-N4 5°; C2-C3-N4-C5 80°; C3-N4-C5-C6 -11°; C5-C6-C7-O8 -179°; C2-C3-C9-C10 50°", "delta_e_kj_per_mol": 0.00}
{"conformer": "2", "shape": "C1-C2-C3-N4 6°; C2-C3-N4-C5 80°; C3-N4-C5-C6 -11°; C5-C6-C7-O8 -180°; C2-C3-C9-C10 -137°", "delta_e_kj_per_mol": 0.14}
{"conformer": "3", "shape": "C1-C2-C3-N4 -115°; C2-C3-N4-C5 167°; C3-N4-C5-C6 11°; C5-C6-C7-O8 179°; C2-C3-C9-C10 -92°", "delta_e_kj_per_mol": 2.89}
{"conformer": "4", "shape": "C1-C2-C3-N4 -128°; C2-C3-N4-C5 76°; C3-N4-C5-C6 -9°; C5-C6-C7-O8 -180°; C2-C3-C9-C10 -122°", "delta_e_kj_per_mol": 5.34}
{"conformer": "5", "shape": "C1-C2-C3-N4 3°; C2-C3-N4-C5 73°; C3-N4-C5-C6 -168°; C5-C6-C7-O8 -180°; C2-C3-C9-C10 41°", "delta_e_kj_per_mol": 6.26}

### C=C[C@H](N/C=C\C=O)c1ccc(OC)cc1

{"conformer": "1", "shape": "C1-C2-C3-N4 2°; C2-C3-N4-C5 82°; C3-N4-C5-C6 -171°; C5-C6-C7-O8 -2°; C2-C3-C9-C10 46°; hydrogen bond N4-H···O8 1.90 Å", "delta_e_kj_per_mol": 0.00}
{"conformer": "2", "shape": "C1-C2-C3-N4 10°; C2-C3-N4-C5 -157°; C3-N4-C5-C6 -174°; C5-C6-C7-O8 0°; C2-C3-C9-C10 60°; hydrogen bond N4-H···O8 1.87 Å", "delta_e_kj_per_mol": 0.09}
{"conformer": "3", "shape": "C1-C2-C3-N4 126°; C2-C3-N4-C5 -37°; C3-N4-C5-C6 -169°; C5-C6-C7-O8 -1°; C2-C3-C9-C10 -81°; hydrogen bond N4-H···O8 1.89 Å", "delta_e_kj_per_mol": 1.90}
{"conformer": "4", "shape": "C1-C2-C3-N4 -117°; C2-C3-N4-C5 -169°; C3-N4-C5-C6 -172°; C5-C6-C7-O8 0°; C2-C3-C9-C10 -103°; hydrogen bond N4-H···O8 1.91 Å", "delta_e_kj_per_mol": 2.07}
{"conformer": "5", "shape": "C1-C2-C3-N4 -4°; C2-C3-N4-C5 149°; C3-N4-C5-C6 170°; C5-C6-C7-O8 1°; C2-C3-C9-C10 -113°; hydrogen bond N4-H···O8 1.87 Å", "delta_e_kj_per_mol": 2.27}